**Calculated vibrations (isolated molecules, harmonic)**

CC(=O)O/C=C(/O)CC(C)C, C8H14O3:

Harmonic vibrations (cm^-1): 18, 26, 50, 57, 102, 140, 170, 226, 249, 259, 319, 331, 359, 367, 398, 418, 476, 553, 598, 603, 664, 797, 838, 871, 912, 935, 952, 978, 981, 1015, 1070, 1116, 1144, 1154, 1202, 1226, 1251, 1282, 1303, 1315, 1376, 1380, 1406, 1410, 1421, 1432, 1481, 1481, 1488, 1494, 1500, 1510, 1516, 1754, 1808, 3025, 3027, 3041, 3044, 3066, 3097, 3100, 3107, 3112, 3115, 3141, 3182, 3224, 3827
Zero-point energy: 133.4 kcal/mol
Entropy at 298.15 K (vibrations below 60 cm^-1 counted as 60): 480.4 J/(mol K)
Rotational constants (GHz): 1.709, 0.571, 0.477

CC(=O)O/C=C(\O)CC(C)C, C8H14O3:

Harmonic vibrations (cm^-1): 26, 47, 51, 68, 81, 130, 165, 226, 253, 271, 291, 315, 354, 403, 424, 462, 482, 581, 607, 646, 688, 758, 837, 881, 909, 935, 970, 975, 980, 1008, 1070, 1108, 1139, 1155, 1197, 1203, 1251, 1271, 1313, 1345, 1375, 1384, 1406, 1411, 1416, 1425, 1475, 1481, 1489, 1493, 1500, 1511, 1515, 1761, 1816, 3025, 3027, 3029, 3046, 3067, 3082, 3097, 3104, 3111, 3117, 3142, 3184, 3278, 3800
Zero-point energy: 133.6 kcal/mol
Entropy at 298.15 K (vibrations below 60 cm^-1 counted as 60): 480.3 J/(mol K)
Rotational constants (GHz): 2.636, 0.440, 0.416

O=C(Nc1cccc2ncncc12)[C@H]1CCCOC1, C14H15N3O2:

Harmonic vibrations (cm^-1): 26, 41, 62, 92, 108, 142, 175, 193, 221, 273, 292, 319, 347, 410, 416, 442, 470, 470, 486, 526, 538, 562, 578, 622, 672, 690, 709, 754, 767, 792, 830, 836, 845, 886, 889, 898, 913, 922, 937, 952, 983, 996, 1004, 1039, 1045, 1053, 1082, 1093, 1123, 1146, 1154, 1178, 1220, 1228, 1229, 1260, 1270, 1291, 1302, 1318, 1338, 1340, 1359, 1371, 1393, 1397, 1407, 1417, 1423, 1439, 1488, 1496, 1496, 1503, 1510, 1516, 1563, 1616, 1629, 1670, 1753, 2996, 3006, 3035, 3040, 3070, 3092, 3109, 3109, 3115, 3180, 3189, 3197, 3198, 3218, 3519
Zero-point energy: 174.9 kcal/mol
Entropy at 298.15 K (vibrations below 60 cm^-1 counted as 60): 514.3 J/(mol K)
Rotational constants (GHz): 0.839, 0.232, 0.201

O=C(N[C@H]1CCN1)c1cccc2c1NCCC2, C13H17N3O:

Harmonic vibrations (cm^-1): 14, 39, 62, 78, 87, 104, 173, 200, 235, 263, 281, 313, 374, 392, 435, 448, 473, 504, 541, 556, 568, 613, 620, 661, 694, 733, 758, 769, 795, 815, 840, 860, 883, 900, 925, 939, 957, 973, 976, 1002, 1007, 1041, 1048, 1098, 1107, 1129, 1133, 1140, 1166, 1191, 1206, 1214, 1218, 1232, 1252, 1260, 1271, 1286, 1305, 1325, 1337, 1348, 1367, 1379, 1380, 1400, 1407, 1453, 1486, 1490, 1493, 1506, 1522, 1529, 1547, 1559, 1638, 1647, 1705, 2976, 3022, 3033, 3047, 3078, 3081, 3090, 3094, 3103, 3109, 3155, 3165, 3185, 3210, 3528, 3549, 3626
Zero-point energy: 182.6 kcal/mol
Entropy at 298.15 K (vibrations below 60 cm^-1 counted as 60): 512.1 J/(mol K)
Rotational constants (GHz): 1.048, 0.243, 0.208

CC(=O)C[C@H](C=O)/C=C/S(C)(=O)=O, C8H12O4S:

Harmonic vibrations (cm^-1): 22, 34, 47, 60, 90, 102, 145, 145, 163, 206, 216, 286, 287, 318, 350, 373, 418, 464, 480, 513, 538, 599, 673, 763, 796, 823, 851, 862, 887, 967, 974, 982, 989, 1009, 1072, 1117, 1141, 1169, 1184, 1217, 1226, 1296, 1323, 1331, 1353, 1381, 1384, 1402, 1417, 1458, 1461, 1462, 1474, 1486, 1680, 1776, 1781, 2960, 3042, 3045, 3060, 3062, 3101, 3115, 3156, 3165, 3167, 3177, 3186
Zero-point energy: 121.9 kcal/mol
Entropy at 298.15 K (vibrations below 60 cm^-1 counted as 60): 519.6 J/(mol K)
Rotational constants (GHz): 1.643, 0.274, 0.261

NC(=O)[C@H]1C[C@@H](C2CC2)C(=O)O1, C8H11NO3:

Harmonic vibrations (cm^-1): 43, 58, 67, 97, 145, 195, 249, 310, 323, 338, 397, 421, 500, 554, 598, 630, 655, 721, 754, 772, 820, 839, 873, 909, 945, 984, 1004, 1014, 1056, 1077, 1087, 1110, 1120, 1132, 1164, 1189, 1200, 1214, 1232, 1270, 1304, 1326, 1344, 1364, 1423, 1445, 1477, 1501, 1522, 1616, 1773, 1858, 3019, 3060, 3074, 3145, 3152, 3154, 3161, 3234, 3248, 3603, 3743
Zero-point energy: 118.1 kcal/mol
Entropy at 298.15 K (vibrations below 60 cm^-1 counted as 60): 444.6 J/(mol K)
Rotational constants (GHz): 1.925, 0.557, 0.461